**Conformers of N#C[C@@H]1SC[C@@]2(B(O)O)C[C@@H]3CC[C@@]32[C@H]1OC(F)(F)F, calculated (gas phase, atoms numbered as in the SMILES, hydrogens last, machine-learned potential, ±0.004 eV)**

conformer,shape,energy above the lowest (eV)
1,C5-C6-B7-O8 125°; C6-B7-O8-H24 179°; C6-B7-O9-H25 3°; C14-C15-O16-C17 -140°; C15-O16-C17-F18 -177°; hydrogen bond O9-H···N1 2.25 Å,0.000
2,C5-C6-B7-O8 122°; C6-B7-O8-H24 -2°; C6-B7-O9-H25 5°; C14-C15-O16-C17 -140°; C15-O16-C17-F18 -177°,0.134
3,C5-C6-B7-O8 -68°; C6-B7-O8-H24 180°; C6-B7-O9-H25 -179°; C14-C15-O16-C17 -142°; C15-O16-C17-F18 -176°,0.150
4,C5-C6-B7-O8 59°; C6-B7-O8-H24 -179°; C6-B7-O9-H25 177°; C14-C15-O16-C17 -125°; C15-O16-C17-F18 66°,0.165